Bonds broken and formed (calculated, gas phase, 298.15 K, bond dissociation enthalpies in kcal/mol, machine-learned potential, ±0.5 kcal/mol)

CCc1coc(CN)n1 + hydrogen bromide (Br) -> bromoethane (CCBr) + NCc1ncco1
Broken: C-C in CCc1coc(CN)n1 110.4, Br-H in hydrogen bromide (Br) 87.2
Formed: C-Br in bromoethane (CCBr) 70.9, C-H in NCc1ncco1 119.0
ΔH = 197.6 - 189.9 = 7.7 kcal/mol

O=Cc1nccs1 + ammonia (N) -> NC(=O)c1nccs1 + hydrogen ([H][H])
Broken: C-H in O=Cc1nccs1 92.7, N-H in ammonia (N) 107.2
Formed: C-N in NC(=O)c1nccs1 103.8, H-H in hydrogen ([H][H]) 104.1
ΔH = 199.9 - 207.9 = -8.0 kcal/mol

NC(=O)CNS(=O)(=O)CC(=O)O + methane (C) -> CNS(=O)(=O)CC(=O)O + acetamide (CC(N)=O)
Broken: N-C in NC(=O)CNS(=O)(=O)CC(=O)O 89.4, C-H in methane (C) 104.7
Formed: N-C in CNS(=O)(=O)CC(=O)O 91.1, C-H in acetamide (CC(N)=O) 98.5
ΔH = 194.1 - 189.6 = 4.5 kcal/mol